Computed reaction enthalpies from bond strengths (isolated molecules, 298.15 K, bond dissociation enthalpies in kJ/mol, ±3 kJ/mol):

C=Cc1cccc(C(=O)OCSC)c1 + F → C=Cc1cccc(F)c1 + CSCOC=O; broken C-C in C=Cc1cccc(C(=O)OCSC)c1 450, F-H in F 570; formed C-F in C=Cc1cccc(F)c1 529, C-H in CSCOC=O 411; ΔH 1020 - 940 = 80 kJ/mol

C=Cc1cccc(C(=O)OC[N+](=O)[O-])c1 + CCl → CC(=O)OC[N+](=O)[O-] + C=Cc1cccc(Cl)c1; broken C-C in C=Cc1cccc(C(=O)OC[N+](=O)[O-])c1 465, C-Cl in CCl 350; formed C-C in CC(=O)OC[N+](=O)[O-] 412, C-Cl in C=Cc1cccc(Cl)c1 405; ΔH 815 - 817 = -2 kJ/mol

CC(=O)COC(=O)c1cccc(C(C)C)c1 + S → CS + CCc1cccc(C(=O)OCC(C)=O)c1; broken C-C in CC(=O)COC(=O)c1cccc(C(C)C)c1 322, S-H in S 380; formed C-S in CS 311, C-H in CCc1cccc(C(=O)OCC(C)=O)c1 367; ΔH 702 - 678 = 24 kJ/mol

CC(=O)COC(=O)c1cccc(C(F)(F)F)c1 + Br → CC(=O)COC(=O)c1cccc(Br)c1 + FC(F)F; broken C-C in CC(=O)COC(=O)c1cccc(C(F)(F)F)c1 461, Br-H in Br 365; formed C-Br in CC(=O)COC(=O)c1cccc(Br)c1 343, C-H in FC(F)F 446; ΔH 826 - 789 = 37 kJ/mol